A relaxed molecule, calculated positions (Å). Atoms in the order of the SMILES, hydrogens last

NC[C@@H]1C[C@@H]1/C=C\c1ccc(F)cc1

C6=C7 Z: C5 and C8 on the same side

atom,x (Å),y (Å),z (Å)
N1,-1.989,1.056,1.801
C2,-2.694,-0.184,1.478
C3,-2.444,-0.548,0.043
C4,-2.397,-1.983,-0.385
C5,-1.120,-1.181,-0.347
C6,-0.101,-1.485,0.676
C7,1.135,-0.964,0.740
C8,1.708,0.062,-0.145
C9,3.071,0.008,-0.457
C10,3.661,0.953,-1.286
C11,2.872,1.970,-1.790
F12,3.434,2.891,-2.592
C13,1.527,2.078,-1.486
C14,0.950,1.120,-0.661
H15,-2.248,1.381,2.723
H16,-0.992,0.877,1.827
H17,-3.761,-0.014,1.627
H18,-2.412,-1.026,2.121
H19,-2.834,0.164,-0.673
H20,-2.521,-2.732,0.385
H21,-2.800,-2.249,-1.349
H22,-0.727,-0.861,-1.302
H23,-0.365,-2.225,1.423
H24,1.804,-1.347,1.502
H25,3.674,-0.792,-0.052
H26,4.711,0.912,-1.540
H27,0.953,2.903,-1.881
H28,-0.094,1.215,-0.397